Conformers (computed, isolated molecules, atoms numbered as in the SMILES, hydrogens last, ±0.004 eV)

O=C(/C=C/c1ccc(F)cc1)Cc1ccccc1:

{"conformer": "1", "shape": "O1-C2-C3-C4 -1°; C3-C4-C5-C6 -7°; O1-C2-C12-C13 -121°; C2-C12-C13-C14 -117°", "energy_above_the_lowest_ev": 0.000}
{"conformer": "2", "shape": "O1-C2-C3-C4 3°; C3-C4-C5-C6 6°; O1-C2-C12-C13 117°; C2-C12-C13-C14 -66°", "energy_above_the_lowest_ev": 0.000}
{"conformer": "3", "shape": "O1-C2-C3-C4 2°; C3-C4-C5-C6 -3°; O1-C2-C12-C13 112°; C2-C12-C13-C14 -62°", "energy_above_the_lowest_ev": 0.002}
{"conformer": "4", "shape": "O1-C2-C3-C4 1°; C3-C4-C5-C6 10°; O1-C2-C12-C13 -118°; C2-C12-C13-C14 -116°", "energy_above_the_lowest_ev": 0.005}
{"conformer": "5", "shape": "O1-C2-C3-C4 -177°; C3-C4-C5-C6 10°; O1-C2-C12-C13 108°; C2-C12-C13-C14 -47°", "energy_above_the_lowest_ev": 0.007}

O=C(/C=C\c1ccc(F)cc1)Cc1ccccc1:

{"conformer": "1", "shape": "O1-C2-C3-C4 -144°; C3-C4-C5-C6 44°; O1-C2-C12-C13 -129°; C2-C12-C13-C14 -125°", "energy_above_the_lowest_ev": 0.000}
{"conformer": "2", "shape": "O1-C2-C3-C4 -132°; C3-C4-C5-C6 39°; O1-C2-C12-C13 -105°; C2-C12-C13-C14 -104°", "energy_above_the_lowest_ev": 0.000}
{"conformer": "3", "shape": "O1-C2-C3-C4 142°; C3-C4-C5-C6 -44°; O1-C2-C12-C13 126°; C2-C12-C13-C14 -57°", "energy_above_the_lowest_ev": 0.001}
{"conformer": "4", "shape": "O1-C2-C3-C4 139°; C3-C4-C5-C6 -44°; O1-C2-C12-C13 116°; C2-C12-C13-C14 117°", "energy_above_the_lowest_ev": 0.002}

C=CCc1ccc(SC)s1:

{"conformer": "1", "shape": "C1-C2-C3-C4 -120°; C2-C3-C4-C5 -127°; C6-C7-S8-C9 -105°", "energy_above_the_lowest_ev": 0.000}
{"conformer": "2", "shape": "C1-C2-C3-C4 -121°; C2-C3-C4-C5 -126°; C6-C7-S8-C9 100°", "energy_above_the_lowest_ev": 0.000}
{"conformer": "3", "shape": "C1-C2-C3-C4 4°; C2-C3-C4-C5 -95°; C6-C7-S8-C9 102°", "energy_above_the_lowest_ev": 0.006}
{"conformer": "4", "shape": "C1-C2-C3-C4 3°; C2-C3-C4-C5 -95°; C6-C7-S8-C9 -96°", "energy_above_the_lowest_ev": 0.008}
{"conformer": "5", "shape": "C1-C2-C3-C4 122°; C2-C3-C4-C5 -89°; C6-C7-S8-C9 100°", "energy_above_the_lowest_ev": 0.026}